**Isomers (calculated, gas phase, 298.15 K)**

C15H24N2O2 (±0.3 kcal/mol)

isomer	relative enthalpy (kcal/mol)
CN(C)c1ncccc1[C@H](O)[C@H]1CCCC[C@@H]1CO	0.0
CN(C)c1ncccc1[C@H](O)[C@@H]1CCCC[C@@H]1CO	1.7
CN(C)c1ncccc1[C@H](O)[C@H]1CCCC[C@H]1CO	1.8
CN(C)c1ncccc1[C@H](O)[C@@H]1CCCC[C@H]1CO	2.7

C12H13FO2 (±0.2 kcal/mol)

isomer	relative enthalpy (kcal/mol)
CCCOC(=O)/C=C/c1ccc(F)cc1	0.0
CCCOC(=O)/C=C\c1ccc(F)cc1	4.8

C15H24N4O (±0.9 kcal/mol)

isomer	relative enthalpy (kcal/mol)
CC(C)n1cc(C(=O)N[C@H]2CC[C@@H]3CCC[C@H]3C2)nn1	0.0
CN(c1ccnc(N)c1)[C@H]1C[C@H]2CCC[C@@H](CO)[C@@H]2N1	3.6
O/N=C/[C@H]1CCC[C@@H](NC[C@@H]2CCc3c[nH]nc3C2)C1	46.0

C6H9NO3 (±0.5 kcal/mol)

isomer	relative enthalpy (kcal/mol)
CC(=O)NC(=C=O)CCO	0.0
CN(C)C(=C=O)CC(=O)O	8.0
CC(=O)OC(=C=O)CCN	9.4
COCC(=C=O)NC(C)=O	10.5
CC(C)CC(=C=O)[N+](=O)[O-]	63.3

C8H17NO (±0.5 kcal/mol)

isomer	relative enthalpy (kcal/mol)
CC[C@H](C)CCNC(C)=O	0.0
CC(=O)C[C@H](N)CC(C)C	9.4
CCCC(=N)OCC(C)C	14.1
CC(C)(C)C/C(O)=C/CN	18.0
COC1(N)CCCCCC1	19.5
C[C@H]1CCC[C@@H](N(C)C)O1	22.4
CCO[C@H]1CCC[C@H]1CN	23.5
C/N=C(/CO)CC(C)(C)C	23.6
CC(C)N1CCO[C@H](C)C1	25.5
COCC/N=C/C(C)(C)C	34.9
CN(C)[C@H]1CCCOCC1	38.3
CON1CC[C@H](C(C)C)C1	57.3

C8H18OS (±0.5 kcal/mol)

isomer	relative enthalpy (kcal/mol)
CSC[C@H](O)CC(C)(C)C	0.0
CSC[C@H](CO)C(C)(C)C	5.2

C14H15NO (±0.7 kcal/mol)

isomer	relative enthalpy (kcal/mol)
Nc1ccc(-c2cccc(CCO)c2)cc1	0.0
CC(=O)Cc1ccc(Cc2ccccc2)[nH]1	4.9
COc1ccc(-c2cccc(CN)c2)cc1	13.9
c1ccc(OCCCc2ccncc2)cc1	15.3
N#Cc1ccc([C@H]2CCC=C[C@@H]2CO)cc1	18.2
N#CC[C@H]1C=CCC[C@@H]1Oc1ccccc1	23.1
COc1ccc([C@H]2C=CCC[C@@H]2C#N)cc1	26.0
c1cc2cc(OCC3CCC3)ccc2cn1	27.9
N#Cc1ccc(C/C(O)=C/C2CCC2)cc1	37.2
N#Cc1ccc([C@H](O)/C=C/C2CCC2)cc1	42.4
C=C(CO/C=C\C#CC)c1ccc(N)cc1	70.8
C#CC/C=C/CO[C@H](C=C)c1ccncc1	89.2

C8H11BO3S (±0.6 kcal/mol)

isomer	relative enthalpy (kcal/mol)
O=CC[C@H](CB(O)O)c1cccs1	0.0
O=CC[C@H](Cc1cccs1)B(O)O	0.4